## Tautomers, computed (isolated molecules, 298.15 K, ±2 kJ/mol)

| tautomer A | tautomer B | ΔH (A to B) (kJ/mol) | ΔG (A to B) (kJ/mol) |
| --- | --- | --- | --- |
| CC(=O)OC(Cc1ccccc1)B(O)O | C=C(O)OC(Cc1ccccc1)B(O)O | 113.7 | 116.6 |
| CCOC(=O)C(O)N(C)C | CCOC(O)C(=O)N(C)C | -7.9 | -11.7 |
| CCOC(=O)C(O)N(C)C | CCOC(O)=C(O)N(C)C | 107.5 | 105.5 |
| O=C1NC(=O)C(C(F)F)C1CF | O=C1N=C(O)C(C(F)F)C1CF | 70.5 | 70.6 |
| O=C1NC(=O)C(C(F)F)C1CF | O=C1N=C(O)C(CF)C1C(F)F | 67.3 | 67.4 |
| O=C1NC(=O)C(C(F)F)C1CF | O=C1NC(O)=C(CF)C1C(F)F | 92.8 | 90.3 |
| O=C1NC(=O)C(C(F)F)C1CF | Oc1[nH]c(O)c(C(F)F)c1CF | 141.1 | 137.7 |
| C=CC(NC=CCC(C)=O)NC(C)=O | C=CC(N=CCCC(=C)O)NC(C)=O | 38.6 | 36.0 |
| C=CC(NC=CCC(C)=O)NC(C)=O | C=CC(N=CCCC(C)=O)N=C(C)O | 23.3 | 25.4 |
| C=CC(NC=CCC(C)=O)NC(C)=O | C=CC(N=C(C)O)NC=CCC(=C)O | 97.8 | 102.7 |
| C=CC(NC=CCC(C)=O)NC(C)=O | C=CC(NC=CC=C(C)O)NC(=C)O | 133.8 | 137.3 |
| Cc1nc(Br)c[nH]1 | Cc1ncc(Br)[nH]1 | 5.6 | 5.8 |
| Cc1nc(Br)c[nH]1 | C=C1NC=C(Br)N1 | 120.7 | 123.0 |
| CC(C)(C)C(CS)C(=O)NCC(F)(F)F | CC(C)(C)C(CS)=C(O)NCC(F)(F)F | 121.6 | 124.1 |
| CC(C)(C)C(CS)C(=O)NCC(F)(F)F | CC(C)(C)C(CS)C(O)=NCC(F)(F)F | 60.0 | 60.3 |